## Enthalpies of homolysis (computed, gas phase, 298.15 K, ±0.5 kcal/mol)

### NC(CC=O)C[N+](=O)[O-]

bond: radicals formed; enthalpy of homolysis (kcal/mol)
C-N: [CH2]C(N)CC=O + O=[N+][O-]; 61.6
C-C: N[CH]C[N+](=O)[O-] + [CH2]C=O; 73.6
C-C: N[CH]CC=O + [CH2][N+](=O)[O-]; 83.1
C-C: [CH2]C(N)C[N+](=O)[O-] + formyl radical, [CH]=O; 85.2
C-N: amino radical, [NH2] + O=CC[CH]C[N+](=O)[O-]; 86.9
C-H: N[C](CC=O)C[N+](=O)[O-] + hydrogen atom, [H]; 89.7
C-H: NC(C[C]=O)C[N+](=O)[O-] + hydrogen atom, [H]; 90.5
C-H: NC([CH]C=O)C[N+](=O)[O-] + hydrogen atom, [H]; 92.6
C-H: NC([CH][N+](=O)[O-])CC=O + hydrogen atom, [H]; 97.4
N-H: [NH]C(CC=O)C[N+](=O)[O-] + hydrogen atom, [H]; 102.4

### CC(=O)NC1=CCC1

C-N: acetyl radical, C[C]=O + [NH]C1=CCC1; 79.3
C-C: methyl radical, [CH3] + O=[C]NC1=CCC1; 88.5
C-H: CC(=O)NC1=C[CH]C1 + hydrogen atom, [H]; 90.8
C-H: CC(=O)NC1=CC[CH]1 + hydrogen atom, [H]; 91.9
N-H: CC(=O)[N]C1=CCC1 + hydrogen atom, [H]; 92.2
C-H: [CH2]C(=O)NC1=CCC1 + hydrogen atom, [H]; 97.7
C-N: CC([NH])=O + [C]1=CCC1; 112.8
C-H: CC(=O)NC1=[C]CC1 + hydrogen atom, [H]; 113.6

### Cc1cncc(C=O)c1

C-H: [CH2]c1cncc(C=O)c1 + hydrogen atom, [H]; 90.4
C-H: Cc1cncc([C]=O)c1 + hydrogen atom, [H]; 91.2
C-C: Cc1c[c]cnc1 + formyl radical, [CH]=O; 98.6
C-C: methyl radical, [CH3] + O=Cc1c[c]cnc1; 104.5
C-H: Cc1[c]ncc(C=O)c1 + hydrogen atom, [H]; 107.0
C-H: Cc1cn[c]c(C=O)c1 + hydrogen atom, [H]; 107.5
C-H: Cc1[c]c(C=O)cnc1 + hydrogen atom, [H]; 113.1

### CC1CCCCN1

C-C: methyl radical, [CH3] + [CH]1CCCCN1; 83.7
C-H: C[C]1CCCCN1 + hydrogen atom, [H]; 91.2
C-H: CC1CCC[CH]N1 + hydrogen atom, [H]; 91.9
N-H: CC1CCCC[N]1 + hydrogen atom, [H]; 95.3
C-H: CC1C[CH]CCN1 + hydrogen atom, [H]; 99.5
C-H: CC1CC[CH]CN1 + hydrogen atom, [H]; 100.4
C-H: CC1[CH]CCCN1 + hydrogen atom, [H]; 100.7
C-H: [CH2]C1CCCCN1 + hydrogen atom, [H]; 102.1

### SC1C=COC1

C-S: sulfanyl radical, [SH] + [CH]1C=COC1; 58.0
C-H: S[C]1C=COC1 + hydrogen atom, [H]; 81.3
S-H: [S]C1C=COC1 + hydrogen atom, [H]; 87.3
C-H: SC1[CH]OC=C1 + hydrogen atom, [H]; 92.6
C-H: SC1C=[C]OC1 + hydrogen atom, [H]; 116.2
C-H: SC1[C]=COC1 + hydrogen atom, [H]; 119.5

### C=C(C(N)=O)C1CO1

C-H: C=C([C]1CO1)C(N)=O + hydrogen atom, [H]; 93.1
C-C: C=[C]C1CO1 + N[C]=O; 97.1
C-N: C=C([C]=O)C1CO1 + amino radical, [NH2]; 98.1
C-H: C=C(C(N)=O)C1[CH]O1 + hydrogen atom, [H]; 104.6
C-C: C=[C]C(N)=O + [CH]1CO1; 106.5
N-H: C=C(C([NH])=O)C1CO1 + hydrogen atom, [H]; 111.0
C-H: [CH]=C(C(N)=O)C1CO1 + hydrogen atom, [H]; 111.2

### CCCC(C)(C)Br

C-Br: CCC[C](C)C + bromine atom, [Br]; 71.1
C-C: ethyl radical, [CH2]C + [CH2]C(C)(C)Br; 86.4
C-C: [CH2]CC + C[C](C)Br; 87.5
C-C: CCC[C](C)Br + methyl radical, [CH3]; 87.9
C-C: methyl radical, [CH3] + [CH2]CC(C)(C)Br; 89.3
C-H: CC[CH]C(C)(C)Br + hydrogen atom, [H]; 96.0
C-H: C[CH]CC(C)(C)Br + hydrogen atom, [H]; 98.6
C-H: [CH2]C(C)(Br)CCC + hydrogen atom, [H]; 99.8
C-H: [CH2]CCC(C)(C)Br + hydrogen atom, [H]; 101.5

### CCCNC(=O)OCN

C-C: ethyl radical, [CH2]C + [CH2]NC(=O)OCN; 81.2
C-O: CCCNC([O])=O + [CH2]N; 86.7
C-N: [CH2]OC(=O)NCCC + amino radical, [NH2]; 90.1
C-C: methyl radical, [CH3] + [CH2]CNC(=O)OCN; 90.4
C-H: CC[CH]NC(=O)OCN + hydrogen atom, [H]; 93.8
C-N: [CH2]CC + [NH]C(=O)OCN; 94.9
C-H: CCCNC(=O)O[CH]N + hydrogen atom, [H]; 97.0
C-H: C[CH]CNC(=O)OCN + hydrogen atom, [H]; 98.2
C-O: CCCN[C]=O + NC[O]; 98.4
C-N: CCC[NH] + NCO[C]=O; 100.2
C-H: [CH2]CCNC(=O)OCN + hydrogen atom, [H]; 101.6
N-H: CCCNC(=O)OC[NH] + hydrogen atom, [H]; 103.1
N-H: CCC[N]C(=O)OCN + hydrogen atom, [H]; 107.0